Electron affinities of radicals (calculated, gas phase, 298.15 K, ±0.03 eV)

radical: anion | electron affinity (eV)
[O]N1CC(Cc2ccccc2)CC1=O: O=C1CC(Cc2ccccc2)CN1[O-] | 1.668
O=C1[CH]C(Cc2ccccc2)CN1CO: O=C1[CH-]C(Cc2ccccc2)CN1CO | 1.944
O=C1[CH]C(Cc2ccccc2)CN1O: O=C1[CH-]C(Cc2ccccc2)CN1O | 2.079
O=C1[CH]C(Cc2ccccc2)CN1F: O=C1[CH-]C(Cc2ccccc2)CN1F | 2.241
O=C1[CH]C(Cc2ccccc2)CN1C(F)(F)F: O=C1[CH-]C(Cc2ccccc2)CN1C(F)(F)F | 2.252
[O]CN1CC(Cc2ccccc2)CC1=O: O=C1CC(Cc2ccccc2)CN1C[O-] | 2.556